A distorted molecule: calculated positions (Å) and forces (eV/Å, ±0.009); atoms in the order of the SMILES, hydrogens last

CS[C@H](CN)CCC(=O)O

Energy above the relaxed shape: 5.100 eV

Positions:
C1 -1.544 -1.842 0.441
S2 0.088 -1.386 1.138
C3 0.119 0.364 0.578
C4 -0.820 1.138 1.465
N5 -0.482 1.052 2.920
C6 -0.235 0.394 -0.975
C7 0.699 -0.201 -1.988
C8 2.095 0.250 -1.826
O9 2.407 1.320 -1.320
O10 2.979 -0.447 -2.465
H11 -1.575 -2.048 -0.582
H12 -2.098 -1.378 0.961
H13 -1.633 -3.093 1.025
H14 1.053 0.626 0.903
H15 -1.890 0.824 1.109
H16 -0.777 2.103 1.088
H17 -0.523 0.243 3.180
H18 -1.157 1.606 3.199
H19 -0.107 1.568 -1.104
H20 -1.255 0.235 -1.190
H21 0.852 -1.340 -1.630
H22 0.324 -0.260 -2.977
H23 3.774 -0.102 -2.592

Forces:
C1 8.609 -10.543 -1.698
S2 -0.052 -0.440 -0.737
C3 -2.429 -2.935 -0.945
C4 -1.431 -2.316 -0.982
N5 3.604 9.026 -8.055
C6 1.993 5.235 1.332
C7 0.571 -4.482 3.415
C8 0.290 4.344 -0.221
O9 -0.402 -0.886 0.297
O10 -4.545 -5.051 -0.691
H11 -0.381 0.350 -1.381
H12 -8.395 6.406 5.672
H13 0.127 3.562 -1.875
H14 2.730 0.997 -0.240
H15 1.282 0.208 1.253
H16 0.262 2.356 0.009
H17 -0.873 -11.387 3.896
H18 -3.784 3.039 3.233
H19 -0.479 -1.907 -0.216
H20 -1.066 -0.625 0.075
H21 -0.645 1.853 -1.010
H22 -0.068 0.293 -0.933
H23 5.078 2.905 -0.197